## Conformers, computed (gas phase, atoms numbered as in the SMILES, hydrogens last, ±0.004 eV)

### CC(C)(C)[C@@H](NF)C(=O)O

conformer: shape | energy above the lowest (eV)
- 1: C1-C2-C5-N6 -52°; C2-C5-N6-F7 -171°; C2-C5-C8-O9 -83°; C5-C8-O10-H22 -179° | 0.000
- 2: C1-C2-C5-N6 -51°; C2-C5-N6-F7 -175°; C2-C5-C8-O9 95°; C5-C8-O10-H22 -179° | 0.063
- 3: C1-C2-C5-N6 -67°; C2-C5-N6-F7 -164°; C2-C5-C8-O9 79°; C5-C8-O10-H22 -5° | 0.111
- 4: C1-C2-C5-N6 172°; C2-C5-N6-F7 84°; C2-C5-C8-O9 -5°; C5-C8-O10-H22 178° | 0.130
- 5: C1-C2-C5-N6 171°; C2-C5-N6-F7 -173°; C2-C5-C8-O9 86°; C5-C8-O10-H22 180° | 0.165

### CC(C)(C)[C@@H]1C(=O)NC(=O)[C@@H]1OC(F)(F)F

- 1: C1-C2-C5-C6 49°; C9-C11-O12-C13 93°; C11-O12-C13-F14 55° | 0.000
- 2: C1-C2-C5-C6 66°; C9-C11-O12-C13 77°; C11-O12-C13-F14 140° | 0.073
- 3: C1-C2-C5-C6 -67°; C9-C11-O12-C13 -29°; C11-O12-C13-F14 -43° | 0.169

### O=CCCC1CCC1

- 1: O1-C2-C3-C4 5°; C2-C3-C4-C5 73°; C3-C4-C5-C6 173° | 0.000
- 2: O1-C2-C3-C4 0°; C2-C3-C4-C5 -180°; C3-C4-C5-C6 -174° | 0.000
- 3: O1-C2-C3-C4 124°; C2-C3-C4-C5 -67°; C3-C4-C5-C6 -68° | 0.022
- 4: O1-C2-C3-C4 126°; C2-C3-C4-C5 -69°; C3-C4-C5-C6 71° | 0.028
- 5: O1-C2-C3-C4 0°; C2-C3-C4-C5 180°; C3-C4-C5-C6 -75° | 0.034